Bonds broken and formed (computed, isolated molecules, 298.15 K, bond dissociation enthalpies in kJ/mol, from a machine-learned potential, ±3 kJ/mol)

CC(C)(C)COC(=O)OCCF + N -> CC(C)(C)CN + O=C(O)OCCF: ΔH 10.2 kJ/mol
  broken: C-O in CC(C)(C)COC(=O)OCCF 385.6, N-H in N 448.6
  formed: C-N in CC(C)(C)CN 360.2, O-H in O=C(O)OCCF 463.8

CC(C)(C)COC(=O)OCOc1ccccc1 + C -> CC + CC(C)COC(=O)OCOc1ccccc1: ΔH 22.6 kJ/mol
  broken: C-C in CC(C)(C)COC(=O)OCOc1ccccc1 367.7, C-H in C 438.0
  formed: C-C in CC 376.5, C-H in CC(C)COC(=O)OCOc1ccccc1 406.6